# Geometry, computed (gas phase, Å, at the energy minimum)

24
C9H11NO3
C -2.1880 0.0265 0.3652
C -2.7545 -0.3123 2.6843
O 2.2133 -1.3796 -2.2614
C -3.1417 -0.1232 1.3600
C 1.8702 -0.2203 -2.4452
H 3.0879 0.9854 -1.2003
C -0.8331 -0.0159 0.6891
H -2.4708 0.1782 -0.6666
N 1.3687 0.2012 -3.6265
H -1.0887 -0.5175 4.0175
H -3.4978 -0.4284 3.4593
O 0.0289 0.1541 -0.3612
H 1.5018 1.0831 0.7205
C 2.0228 0.8277 -1.3645
H 0.6134 -0.3042 2.2587
O 2.0094 -0.8235 0.4033
C -0.4313 -0.2184 2.0062
H -4.1906 -0.0889 1.1007
C -1.4031 -0.3579 2.9956
H 2.1660 -1.3887 -0.3715
H 0.9557 1.1085 -3.7176
H 1.5659 1.7732 -1.6487
H 1.1899 -0.4897 -4.3330
C 1.4055 0.3304 -0.0640

Structure: NC(=O)C[C@H](O)Oc1ccccc1

23
C9H10ClNO2
H 1.1335 1.1513 -1.6255
H 2.1708 -0.4109 -3.2428
C 0.0800 0.6871 1.3977
C -0.8310 0.6449 0.1682
H -0.4975 -3.4980 -1.9708
C 0.8997 -2.0422 -2.6826
H 1.1006 0.9402 1.1056
C -0.2588 -0.2944 -0.8608
H -0.8763 1.6522 -0.2623
O -1.5784 2.0541 2.4778
C 1.3680 -0.7378 -2.5989
H -2.4103 0.8208 1.2176
H -1.5395 -1.9261 -0.3453
H 0.1999 2.6708 4.0946
H 1.4381 1.7321 3.3299
O -2.1227 0.2098 0.5250
C 0.7809 0.1288 -1.6860
C -0.4205 1.6654 2.4397
N 0.5003 2.0820 3.3396
Cl 1.6234 -3.1347 -3.8161
C -0.7194 -1.6032 -0.9691
C -0.1428 -2.4821 -1.8799
H 0.1021 -0.3101 1.8442

Structure: NC(=O)C[C@H](O)c1ccc(Cl)cc1

23
C9H10FNO2
H -2.2025 -1.7237 -0.2431
H 1.5339 3.5317 0.7498
H 0.2426 -4.3893 2.1106
H 0.4596 1.4709 1.6374
H 1.5088 -3.2562 1.7752
F 1.4487 4.2671 -1.7208
C -0.4228 1.1799 -1.6172
H 1.0035 -1.0831 1.0403
H -0.9853 0.5312 -2.2715
C 0.8704 3.1502 -1.2454
H 0.0948 2.6075 -3.1575
C 0.3866 1.7052 0.5824
O -1.9093 -0.8781 -0.6103
C 0.1783 -1.4805 0.4473
C -0.3166 0.8542 -0.2683
N 0.5397 -3.5046 1.7413
C -0.9124 -0.4198 0.2732
C -0.3635 -2.7456 1.0783
C 0.1716 2.3355 -2.1154
H -1.3483 -0.2097 1.2577
H 0.5712 -1.7323 -0.5409
C 0.9896 2.8610 0.1021
O -1.5385 -3.0714 0.9947

Structure: NC(=O)C[C@H](O)c1ccc(F)cc1

19
C5H11NO2
H -1.2101 -1.4405 -0.3658
H -0.3218 -0.0882 1.8534
N -0.3463 -1.8593 -0.6837
H 1.2668 -1.6980 0.5537
C -1.6728 1.5408 1.3115
H 0.2721 1.7816 -0.5124
O -1.7826 0.4318 0.4130
H 1.1251 -1.4529 -2.0841
O 1.9057 -0.9714 0.4935
H -0.1281 -0.2081 -2.0407
C 1.3414 -0.0920 -0.4584
H -2.2603 1.4506 2.2155
H -0.5807 -2.6493 -1.2648
H 2.1645 0.3386 -1.0328
C 0.4628 -0.8919 -1.4257
C -0.5321 0.6558 1.0940
C 0.6238 1.0666 0.2353
H 1.3560 1.5743 0.8669
H -1.6832 2.5114 0.8314

Structure: NC[C@H](O)C[C@H]1CO1